Calculated reaction enthalpies from bond strengths (gas phase, 298.15 K, bond dissociation enthalpies in kJ/mol, machine-learned potential, ±2 kJ/mol)

O=NC(CC(F)(F)F)[N+](=O)[O-] + S (hydrogen sulfide) → FC(F)(F)CS + O=NC[N+](=O)[O-]
Broken: C-C in O=NC(CC(F)(F)F)[N+](=O)[O-] 256, S-H in S (hydrogen sulfide) 380
Formed: C-S in FC(F)(F)CS 316, C-H in O=NC[N+](=O)[O-] 295
ΔH = 636 - 611 = 25 kJ/mol